# Calculated isomers (isolated molecules, 298.15 K, from a machine-learned potential, ±0.2 kcal/mol)

## C9H14O

{"isomer": "C=CC[C@H]1CC[C@H](C)C1=O", "delta_h_relative_to_the_lowest_isomer_listed_kcal_per_mol": 0.0}
{"isomer": "C=CC[C@H]1CC[C@@H](C)C1=O", "delta_h_relative_to_the_lowest_isomer_listed_kcal_per_mol": 0.5}

## C14H13FO

{"isomer": "CC#C[C@H]1CC[C@H](c2ccc(F)cc2)C1=O", "delta_h_relative_to_the_lowest_isomer_listed_kcal_per_mol": 0.6}
{"isomer": "CC#C[C@H]1CC[C@@H](c2ccc(F)cc2)C1=O", "delta_h_relative_to_the_lowest_isomer_listed_kcal_per_mol": 0.0}

## C8H10O2

{"isomer": "C#CC[C@H]1C[C@@H]1OC(C)=O", "delta_h_relative_to_the_lowest_isomer_listed_kcal_per_mol": 0.0}
{"isomer": "C#CC[C@H]1C[C@H]1OC(C)=O", "delta_h_relative_to_the_lowest_isomer_listed_kcal_per_mol": 0.7}